Calculated conformers (gas phase, atoms numbered as in the SMILES, hydrogens last, ±0.1 kcal/mol)

C#C[C@@H]1CC[C@@H](SC)C1=O

| conformer | shape | energy above the lowest (kcal/mol) |
| --- | --- | --- |
| 1 | C5-C6-S7-C8 180° | 0.00 |
| 2 | C5-C6-S7-C8 -174° | 0.99 |
| 3 | C5-C6-S7-C8 74° | 2.17 |
| 4 | C5-C6-S7-C8 -71° | 2.96 |
| 5 | C5-C6-S7-C8 -61° | 2.98 |

C#C[C@@H]1CC[C@@H](c2ccc(F)cc2)C1=O

| conformer | shape | energy above the lowest (kcal/mol) |
| --- | --- | --- |
| 1 | C5-C6-C7-C8 0° | 0.00 |
| 2 | C5-C6-C7-C8 7° | 0.62 |

C#C[C@@H]1CC[C@H](c2ccc(F)cc2)C1=O

| conformer | shape | energy above the lowest (kcal/mol) |
| --- | --- | --- |
| 1 | C5-C6-C7-C8 -70° | 0.00 |
| 2 | C5-C6-C7-C8 175° | 1.03 |
| 3 | C5-C6-C7-C8 -102° | 1.04 |

C#CC[C@@H]1CC[C@@H](B(O)O)C1=O

| conformer | shape | energy above the lowest (kcal/mol) |
| --- | --- | --- |
| 1 | C2-C3-C4-C5 -65°; C6-C7-B8-O9 153°; C7-B8-O9-H22 -4°; C7-B8-O10-H23 -179°; hydrogen bond O9-H···O12 2.00 Å | 0.00 |
| 2 | C2-C3-C4-C5 56°; C6-C7-B8-O9 157°; C7-B8-O9-H22 -4°; C7-B8-O10-H23 1°; hydrogen bond O9-H···O12 2.04 Å | 4.90 |
| 3 | C2-C3-C4-C5 -66°; C6-C7-B8-O9 46°; C7-B8-O9-H22 177°; C7-B8-O10-H23 -177° | 7.24 |
| 4 | C2-C3-C4-C5 52°; C6-C7-B8-O9 63°; C7-B8-O9-H22 180°; C7-B8-O10-H23 180° | 8.75 |

C#CC[C@@H]1CC[C@H](B(O)O)C1=O

| conformer | shape | energy above the lowest (kcal/mol) |
| --- | --- | --- |
| 1 | C2-C3-C4-C5 56°; C6-C7-B8-O9 25°; C7-B8-O9-H22 178°; C7-B8-O10-H23 7°; hydrogen bond O10-H···O12 2.07 Å | 0.00 |
| 2 | C2-C3-C4-C5 -64°; C6-C7-B8-O9 -156°; C7-B8-O9-H22 5°; C7-B8-O10-H23 178°; hydrogen bond O9-H···O12 2.02 Å | 0.04 |
| 3 | C2-C3-C4-C5 58°; C6-C7-B8-O9 31°; C7-B8-O9-H22 179°; C7-B8-O10-H23 5°; hydrogen bond O10-H···O12 1.95 Å | 1.02 |
| 4 | C2-C3-C4-C5 178°; C6-C7-B8-O9 -154°; C7-B8-O9-H22 5°; C7-B8-O10-H23 179°; hydrogen bond O9-H···O12 1.99 Å | 2.75 |
| 5 | C2-C3-C4-C5 63°; C6-C7-B8-O9 -156°; C7-B8-O9-H22 6°; C7-B8-O10-H23 -2°; hydrogen bond O9-H···O12 2.00 Å | 3.57 |

C#CC[C@@H]1CC[C@@H](Br)C1=O

| conformer | shape | energy above the lowest (kcal/mol) |
| --- | --- | --- |
| 1 | C2-C3-C4-C5 52° | 0.00 |
| 2 | C2-C3-C4-C5 -66° | 0.51 |
| 3 | C2-C3-C4-C5 55° | 0.66 |
| 4 | C2-C3-C4-C5 -64° | 0.88 |
| 5 | C2-C3-C4-C5 -178° | 3.19 |